## Bond dissociation enthalpy by substituent, computed (isolated molecules, 298.15 K, ±2 kJ/mol)

substituent: molecule | product | bond dissociation enthalpy (kJ/mol)
- hydroxymethyl: CC(=O)ON1CCOC(CO)C1 | CC(=O)ON1CCO[C](CO)C1 + [H] | 406
- H: CC(=O)ON1CCOCC1 | CC(=O)ON1C[CH]OCC1 + [H] | 404
- cyano: CC(=O)ON1CCOC(C#N)C1 | CC(=O)ON1CCO[C](C#N)C1 + [H] | 371
- acetamido: CC(=O)NC1CN(OC(C)=O)CCO1 | CC(=O)N[C]1CN(OC(C)=O)CCO1 + [H] | 396
- trifluoromethyl: CC(=O)ON1CCOC(C(F)(F)F)C1 | CC(=O)ON1CCO[C](C(F)(F)F)C1 + [H] | 405
- aminomethyl: CC(=O)ON1CCOC(CN)C1 | CC(=O)ON1CCO[C](CN)C1 + [H] | 405
- tert-butyl: CC(=O)ON1CCOC(C(C)(C)C)C1 | CC(=O)ON1CCO[C](C(C)(C)C)C1 + [H] | 402
- phenyl: CC(=O)ON1CCOC(c2ccccc2)C1 | CC(=O)ON1CCO[C](c2ccccc2)C1 + [H] | 363
- methyl: CC(=O)ON1CCOC(C)C1 | C[C]1CN(OC(C)=O)CCO1 + [H] | 402
- cyclopropyl: CC(=O)ON1CCOC(C2CC2)C1 | CC(=O)ON1CCO[C](C2CC2)C1 + [H] | 402
- methoxy: COC1CN(OC(C)=O)CCO1 | CO[C]1CN(OC(C)=O)CCO1 + [H] | 400
- hydroxy: CC(=O)ON1CCOC(O)C1 | CC(=O)ON1CCO[C](O)C1 + [H] | 400
- methylthio: CSC1CN(OC(C)=O)CCO1 | CS[C]1CN(OC(C)=O)CCO1 + [H] | 387
- ethyl: CCC1CN(OC(C)=O)CCO1 | CC[C]1CN(OC(C)=O)CCO1 + [H] | 400
- mercapto: CC(=O)ON1CCOC(S)C1 | CC(=O)ON1CCO[C](S)C1 + [H] | 392
- vinyl: C=CC1CN(OC(C)=O)CCO1 | C=C[C]1CN(OC(C)=O)CCO1 + [H] | 344
- dimethylamino: CC(=O)ON1CCOC(N(C)C)C1 | CC(=O)ON1CCO[C](N(C)C)C1 + [H] | 395
- benzyl: CC(=O)ON1CCOC(Cc2ccccc2)C1 | CC(=O)ON1CCO[C](Cc2ccccc2)C1 + [H] | 403
- bromo: CC(=O)ON1CCOC(Br)C1 | CC(=O)ON1CCO[C](Br)C1 + [H] | 408
- ethynyl: C#CC1CN(OC(C)=O)CCO1 | C#C[C]1CN(OC(C)=O)CCO1 + [H] | 359
- isopropyl: CC(=O)ON1CCOC(C(C)C)C1 | CC(=O)ON1CCO[C](C(C)C)C1 + [H] | 404
- methylsulfonyl: CC(=O)ON1CCOC(S(C)(=O)=O)C1 | CC(=O)ON1CCO[C](S(C)(=O)=O)C1 + [H] | 399
- amino: CC(=O)ON1CCOC(N)C1 | CC(=O)ON1CCO[C](N)C1 + [H] | 403
- chloro: CC(=O)ON1CCOC(Cl)C1 | CC(=O)ON1CCO[C](Cl)C1 + [H] | 404
- fluoro: CC(=O)ON1CCOC(F)C1 | CC(=O)ON1CCO[C](F)C1 + [H] | 415
- acetoxy: CC(=O)OC1CN(OC(C)=O)CCO1 | CC(=O)O[C]1CN(OC(C)=O)CCO1 + [H] | 414

- trifluoromethyl: CC(=O)NCC(=O)NCC(F)(F)F | [CH2]NC(C)=O + O=[C]NCC(F)(F)F | 357
- methyl: CCNC(=O)CNC(C)=O | CCN[C]=O + [CH2]NC(C)=O | 349
- bromo: CC(=O)NCC(=O)NCBr | [CH2]NC(C)=O + O=[C]NCBr | 359
- methylthio: CSCNC(=O)CNC(C)=O | CSCN[C]=O + [CH2]NC(C)=O | 349
- H: CNC(=O)CNC(C)=O | CN[C]=O + [CH2]NC(C)=O | 349
- acetoxy: CC(=O)NCC(=O)NCOC(C)=O | [CH2]NC(C)=O + CC(=O)OCN[C]=O | 348
- carbamoyl: CC(=O)NCC(=O)NCC(N)=O | [CH2]NC(C)=O + NC(=O)CN[C]=O | 353
- 4-cyanophenyl: CC(=O)NCC(=O)NCc1ccc(C#N)cc1 | [CH2]NC(C)=O + N#Cc1ccc(CN[C]=O)cc1 | 356
- hydroxymethyl: CC(=O)NCC(=O)NCCO | [CH2]NC(C)=O + O=[C]NCCO | 355
- nitro: CC(=O)NCC(=O)NC[N+](=O)[O-] | [CH2]NC(C)=O + O=[C]NC[N+](=O)[O-] | 368
- phenyl: CC(=O)NCC(=O)NCc1ccccc1 | [CH2]NC(C)=O + O=[C]NCc1ccccc1 | 353
- tert-butyl: CC(=O)NCC(=O)NCC(C)(C)C | [CH2]NC(C)=O + CC(C)(C)CN[C]=O | 351
- ethyl: CCCNC(=O)CNC(C)=O | CCCN[C]=O + [CH2]NC(C)=O | 350
- ethynyl: C#CCNC(=O)CNC(C)=O | C#CCN[C]=O + [CH2]NC(C)=O | 350
- isopropyl: CC(=O)NCC(=O)NCC(C)C | [CH2]NC(C)=O + CC(C)CN[C]=O | 351
- mercapto: CC(=O)NCC(=O)NCS | [CH2]NC(C)=O + O=[C]NCS | 356
- cyclopropyl: CC(=O)NCC(=O)NCC1CC1 | [CH2]NC(C)=O + O=[C]NCC1CC1 | 349
- methoxycarbonyl: COC(=O)CNC(=O)CNC(C)=O | COC(=O)CN[C]=O + [CH2]NC(C)=O | 354
- cyano: CC(=O)NCC(=O)NCC#N | [CH2]NC(C)=O + N#CCN[C]=O | 359
- carboxy: CC(=O)NCC(=O)NCC(=O)O | [CH2]NC(C)=O + O=[C]NCC(=O)O | 355
- aminomethyl: CC(=O)NCC(=O)NCCN | [CH2]NC(C)=O + NCCN[C]=O | 344
- formyl: CC(=O)NCC(=O)NCC=O | [CH2]NC(C)=O + O=[C]NCC=O | 349
- benzyl: CC(=O)NCC(=O)NCCc1ccccc1 | [CH2]NC(C)=O + O=[C]NCCc1ccccc1 | 355
- dimethylamino: CC(=O)NCC(=O)NCN(C)C | [CH2]NC(C)=O + CN(C)CN[C]=O | 349
- vinyl: C=CCNC(=O)CNC(C)=O | C=CCN[C]=O + [CH2]NC(C)=O | 349
- acetyl: CC(=O)CNC(=O)CNC(C)=O | CC(=O)CN[C]=O + [CH2]NC(C)=O | 352
- fluoro: CC(=O)NCC(=O)NCF | [CH2]NC(C)=O + O=[C]NCF | 353
- hydroxy: CC(=O)NCC(=O)NCO | [CH2]NC(C)=O + O=[C]NCO | 354
- chloro: CC(=O)NCC(=O)NCCl | [CH2]NC(C)=O + O=[C]NCCl | 357
- methylsulfonyl: CC(=O)NCC(=O)NCS(C)(=O)=O | [CH2]NC(C)=O + CS(=O)(=O)CN[C]=O | 361
- amino: CC(=O)NCC(=O)NCN | [CH2]NC(C)=O + NCN[C]=O | 348
- acetamido: CC(=O)NCNC(=O)CNC(C)=O | CC(=O)NCN[C]=O + [CH2]NC(C)=O | 356
- methoxy: COCNC(=O)CNC(C)=O | COCN[C]=O + [CH2]NC(C)=O | 348

- H: 1-cyclopropylnaphthalene (c1ccc2c(C3CC3)cccc2c1) | [c]1ccc2ccccc2c1C1CC1 + [H] | 471
- bromo: Brc1ccc2cccc(C3CC3)c2c1 | Brc1ccc2cc[c]c(C3CC3)c2c1 + [H] | 472
- methylsulfonyl: CS(=O)(=O)c1ccc2cccc(C3CC3)c2c1 | CS(=O)(=O)c1ccc2cc[c]c(C3CC3)c2c1 + [H] | 472
- fluoro: Fc1ccc2cccc(C3CC3)c2c1 | Fc1ccc2cc[c]c(C3CC3)c2c1 + [H] | 471
- acetamido: CC(=O)Nc1ccc2cccc(C3CC3)c2c1 | CC(=O)Nc1ccc2cc[c]c(C3CC3)c2c1 + [H] | 471
- hydroxymethyl: OCc1ccc2cccc(C3CC3)c2c1 | OCc1ccc2cc[c]c(C3CC3)c2c1 + [H] | 471
- mercapto: Sc1ccc2cccc(C3CC3)c2c1 | Sc1ccc2cc[c]c(C3CC3)c2c1 + [H] | 471
- vinyl: C=Cc1ccc2cccc(C3CC3)c2c1 | C=Cc1ccc2cc[c]c(C3CC3)c2c1 + [H] | 471
- amino: Nc1ccc2cccc(C3CC3)c2c1 | Nc1ccc2cc[c]c(C3CC3)c2c1 + [H] | 470
- formyl: O=Cc1ccc2cccc(C3CC3)c2c1 | O=Cc1ccc2cc[c]c(C3CC3)c2c1 + [H] | 472
- carbamoyl: NC(=O)c1ccc2cccc(C3CC3)c2c1 | NC(=O)c1ccc2cc[c]c(C3CC3)c2c1 + [H] | 472
- nitro: O=[N+]([O-])c1ccc2cccc(C3CC3)c2c1 | O=[N+]([O-])c1ccc2cc[c]c(C3CC3)c2c1 + [H] | 473
- acetyl: CC(=O)c1ccc2cccc(C3CC3)c2c1 | CC(=O)c1ccc2cc[c]c(C3CC3)c2c1 + [H] | 472
- cyclopropyl: c1cc(C2CC2)c2cc(C3CC3)ccc2c1 | [c]1ccc2ccc(C3CC3)cc2c1C1CC1 + [H] | 470
- methoxy: COc1ccc2cccc(C3CC3)c2c1 | COc1ccc2cc[c]c(C3CC3)c2c1 + [H] | 471
- acetoxy: CC(=O)Oc1ccc2cccc(C3CC3)c2c1 | CC(=O)Oc1ccc2cc[c]c(C3CC3)c2c1 + [H] | 471
- ethyl: CCc1ccc2cccc(C3CC3)c2c1 | CCc1ccc2cc[c]c(C3CC3)c2c1 + [H] | 471
- methylthio: CSc1ccc2cccc(C3CC3)c2c1 | CSc1ccc2cc[c]c(C3CC3)c2c1 + [H] | 471
- methyl: Cc1ccc2cccc(C3CC3)c2c1 | Cc1ccc2cc[c]c(C3CC3)c2c1 + [H] | 471
- trifluoromethyl: FC(F)(F)c1ccc2cccc(C3CC3)c2c1 | FC(F)(F)c1ccc2cc[c]c(C3CC3)c2c1 + [H] | 472
- cyano: N#Cc1ccc2cccc(C3CC3)c2c1 | N#Cc1ccc2cc[c]c(C3CC3)c2c1 + [H] | 472
- chloro: Clc1ccc2cccc(C3CC3)c2c1 | Clc1ccc2cc[c]c(C3CC3)c2c1 + [H] | 471
- hydroxy: Oc1ccc2cccc(C3CC3)c2c1 | Oc1ccc2cc[c]c(C3CC3)c2c1 + [H] | 471
- dimethylamino: CN(C)c1ccc2cccc(C3CC3)c2c1 | CN(C)c1ccc2cc[c]c(C3CC3)c2c1 + [H] | 470
- tert-butyl: CC(C)(C)c1ccc2cccc(C3CC3)c2c1 | CC(C)(C)c1ccc2cc[c]c(C3CC3)c2c1 + [H] | 471
- isopropyl: CC(C)c1ccc2cccc(C3CC3)c2c1 | CC(C)c1ccc2cc[c]c(C3CC3)c2c1 + [H] | 471
- carboxy: O=C(O)c1ccc2cccc(C3CC3)c2c1 | O=C(O)c1ccc2cc[c]c(C3CC3)c2c1 + [H] | 472
- aminomethyl: NCc1ccc2cccc(C3CC3)c2c1 | NCc1ccc2cc[c]c(C3CC3)c2c1 + [H] | 471
- ethynyl: C#Cc1ccc2cccc(C3CC3)c2c1 | C#Cc1ccc2cc[c]c(C3CC3)c2c1 + [H] | 471
- methoxycarbonyl: COC(=O)c1ccc2cccc(C3CC3)c2c1 | COC(=O)c1ccc2cc[c]c(C3CC3)c2c1 + [H] | 472